## Conformers of C[S@](=O)[C@H](O)/C=C\C(=O)[C@H]1CO1, calculated (gas phase, atoms numbered as in the SMILES, hydrogens last, ±0.4 kJ/mol)

conformer	shape	ΔE (kJ/mol)
1	C1-S2-C4-O5 70°; S2-C4-O5-H17 37°; S2-C4-C6-C7 -80°; C6-C7-C8-O9 7°; C7-C8-C10-C11 -49°; hydrogen bond O5-H···O3 2.00 Å	0.00
2	C1-S2-C4-O5 -89°; S2-C4-O5-H17 -64°; S2-C4-C6-C7 -71°; C6-C7-C8-O9 -26°; C7-C8-C10-C11 -52°	12.20
3	C1-S2-C4-O5 71°; S2-C4-O5-H17 36°; S2-C4-C6-C7 -82°; C6-C7-C8-O9 13°; C7-C8-C10-C11 -135°; hydrogen bond O5-H···O3 1.98 Å	13.91